Computed conformers (isolated molecules, atoms numbered as in the SMILES, hydrogens last, from a machine-learned potential, ±0.4 kJ/mol)

O=C(CP(=O)(O)O)NCCl

conformer,shape,ΔE (kJ/mol)
1,O1-C2-C3-P4 -43°; C2-C3-P4-O5 178°; C3-P4-O6-H13 -35°; C3-P4-O7-H14 -145°; O1-C2-N8-C9 -6°; hydrogen bond O6-H···O1 1.83 Å,0.00
2,O1-C2-C3-P4 49°; C2-C3-P4-O5 72°; C3-P4-O6-H13 -121°; C3-P4-O7-H14 39°; O1-C2-N8-C9 5°; hydrogen bond O7-H···O1 1.85 Å,0.48
3,O1-C2-C3-P4 -49°; C2-C3-P4-O5 -74°; C3-P4-O6-H13 -39°; C3-P4-O7-H14 123°; O1-C2-N8-C9 7°; hydrogen bond O6-H···O1 1.85 Å,2.91
4,O1-C2-C3-P4 75°; C2-C3-P4-O5 69°; C3-P4-O6-H13 -118°; C3-P4-O7-H14 32°; O1-C2-N8-C9 -169°; hydrogen bond O7-H···O1 2.01 Å,7.51
5,O1-C2-C3-P4 29°; C2-C3-P4-O5 -174°; C3-P4-O6-H13 38°; C3-P4-O7-H14 128°; O1-C2-N8-C9 -175°; hydrogen bond O6-H···O1 1.81 Å,9.73

O=C(CS)NCBr

conformer,shape,ΔE (kJ/mol)
1,O1-C2-C3-S4 155°; C2-C3-S4-H10 -66°; O1-C2-N5-C6 -9°; C2-N5-C6-Br7 -89°,0.00
2,O1-C2-C3-S4 -169°; C2-C3-S4-H10 73°; O1-C2-N5-C6 -8°; C2-N5-C6-Br7 -90°,1.05
3,O1-C2-C3-S4 -103°; C2-C3-S4-H10 55°; O1-C2-N5-C6 -173°; C2-N5-C6-Br7 78°,11.20
4,O1-C2-C3-S4 -1°; C2-C3-S4-H10 2°; O1-C2-N5-C6 168°; C2-N5-C6-Br7 -78°,16.44
5,O1-C2-C3-S4 -91°; C2-C3-S4-H10 -63°; O1-C2-N5-C6 170°; C2-N5-C6-Br7 -92°,20.63

O=C(CS)NCC1CCC1

conformer,shape,ΔE (kJ/mol)
1,O1-C2-C3-S4 -163°; C2-C3-S4-H13 70°; O1-C2-N5-C6 1°; C2-N5-C6-C7 98°; N5-C6-C7-C8 53°,0.00
2,O1-C2-C3-S4 -167°; C2-C3-S4-H13 71°; O1-C2-N5-C6 -3°; C2-N5-C6-C7 -97°; N5-C6-C7-C8 170°,0.23
3,O1-C2-C3-S4 -170°; C2-C3-S4-H13 73°; O1-C2-N5-C6 -4°; C2-N5-C6-C7 -84°; N5-C6-C7-C8 -68°,0.27
4,O1-C2-C3-S4 -161°; C2-C3-S4-H13 70°; O1-C2-N5-C6 4°; C2-N5-C6-C7 82°; N5-C6-C7-C8 71°,2.35